Geometry, computed (gas phase, Å, at the energy minimum):

25
C10H12O3
H 0.1665 -3.0839 -0.5685
H 0.2773 0.2056 -2.4486
H 0.7151 -1.5582 1.3226
O -1.7943 1.4677 -0.5865
C -0.7025 -0.0778 -2.0552
C 2.7830 -1.5547 -1.5755
H 1.0514 0.5420 0.0354
C 0.2829 -2.0143 -0.7530
C -0.2974 0.9911 1.6234
C 1.6587 -1.7829 -1.2037
O 0.2153 2.2261 1.6112
H -0.9929 -1.5437 0.9178
H -1.7227 -1.8940 -1.4971
C -0.9150 0.6553 -0.7542
H 0.3023 3.9980 2.5653
C -0.1566 3.0315 2.7359
H 3.7773 -1.3719 -1.9006
H -0.5187 -2.1094 -2.7632
C 0.0488 0.2492 0.3575
O -0.9549 0.5406 2.5254
C -0.7271 -1.5917 -1.8281
H -1.2381 3.1209 2.7875
H -1.4686 0.2364 -2.7598
H 0.2121 2.5862 3.6560
C -0.0018 -1.2682 0.5561
SMILES: C#C[C@@H]1CCC(=O)[C@@H](C(=O)OC)C1

31
C12H18O
H 0.7081 -2.7660 -0.9760
H -2.4765 -1.2588 0.3861
H -0.4280 -2.7960 -2.3278
C 1.5098 3.3762 -0.5799
C 1.0232 -0.7772 0.8924
H -0.8698 0.2255 -2.6364
O 1.0205 -1.9450 1.2190
H 2.5772 -0.3090 2.2643
H 2.0451 3.9332 -1.3082
H -1.2562 -2.5111 0.6732
C 0.1598 -2.1451 -1.6790
C 0.1604 1.9784 1.2543
H 0.5306 0.8653 3.0463
C 1.9458 0.2221 1.5558
C -1.5400 -0.3903 -2.0334
H 0.7338 0.3621 -0.8502
H 1.7795 2.0553 2.6930
H -2.0373 -1.0961 -2.6995
H -1.3430 0.4571 1.3678
H 0.8757 -1.6098 -2.3067
C -0.7313 0.9192 0.5897
C 1.1221 1.3118 2.2441
H -0.4830 2.6686 1.8040
C 0.0839 -0.1662 -0.1402
C -1.7636 -1.9310 -0.0936
H -2.3089 0.2543 -1.6094
C 0.8927 2.7578 0.2517
C -0.7660 -1.1609 -0.9595
H -2.3359 -2.6153 -0.7219
H 2.5765 0.6824 0.7912
H -1.4049 1.4085 -0.1111
SMILES: C#C[C@@H]1CCC(=O)[C@@H](C(C)(C)C)C1

31
C12H18O
C 1.0887 -2.2171 -1.5824
H 2.0095 -2.7924 -1.6862
H -3.2773 1.7444 0.5712
C 0.0074 -0.2476 -0.4682
C -2.4120 1.0915 0.6790
H 2.5272 -2.3514 0.7195
C -0.8650 3.9450 2.0443
H 0.8601 -1.7790 -2.5567
C -0.9865 3.0143 1.2871
H -2.6245 0.2417 -1.2883
C 1.2790 -1.1216 -0.5303
C 0.0958 0.9442 0.5037
H 0.9953 1.5228 0.3037
C -2.5303 -0.1113 -0.2576
H -0.7579 4.7704 2.7030
C -1.1244 1.8665 0.3913
C -1.2933 -0.9777 -0.1544
H 0.8178 -2.4035 1.1645
C 1.6191 -1.7551 0.8193
H -0.1336 0.1784 -1.4715
H 3.3304 -0.8881 -1.1512
H -1.1730 2.2440 -0.6360
H 0.1650 0.5842 1.5330
O -1.3638 -2.1337 0.2021
C 2.4603 -0.2547 -0.9758
H 2.7399 0.4820 -0.2239
H -3.3977 -0.7220 -0.0177
H 1.8102 -0.9961 1.5786
H -2.3909 0.7503 1.7163
H 2.2364 0.2711 -1.9065
H 0.2880 -2.8992 -1.3099
SMILES: C#C[C@@H]1CCC(=O)[C@H](C(C)(C)C)C1